Calculated positions (Å), a molecule relaxed and distorted. Atoms in the order of the SMILES, hydrogens last

O=C[C@@H]1CC[C@H]1Br

Relaxed:
{"atoms": ["O", "C", "C", "C", "C", "C", "Br", "H", "H", "H", "H", "H", "H", "H"],
 "positions": [[1.927, 1.485, 0.949], [1.883, 0.471, 0.294], [0.635, -0.331, 0.094], [-0.202, 0.001, -1.183], [-1.478, -0.171, -0.324], [-0.599, 0.048, 0.91], [-0.971, -0.999, 2.492], [2.783, 0.107, -0.234], [0.848, -1.399, 0.141], [-0.054, 1.035, -1.486], [-0.079, -0.658, -2.037], [-1.844, -1.194, -0.367], [-2.299, 0.523, -0.478], [-0.55, 1.084, 1.231]]}

0.253 eV higher:
{"atoms": ["O", "C", "C", "C", "C", "C", "Br", "H", "H", "H", "H", "H", "H", "H"],
 "positions": [[1.927, 1.485, 0.949], [1.883, 0.471, 0.294], [0.635, -0.331, 0.094], [-0.192, -0.052, -1.251], [-1.478, -0.171, -0.324], [-0.599, 0.048, 0.91], [-0.971, -0.999, 2.492], [2.783, 0.107, -0.234], [0.848, -1.399, 0.141], [-0.054, 1.035, -1.486], [-0.079, -0.658, -2.037], [-1.844, -1.194, -0.367], [-2.299, 0.523, -0.478], [-0.55, 1.084, 1.231]]}